Computed reaction enthalpies from bond strengths (gas phase, 298.15 K, bond dissociation enthalpies in kJ/mol, ±2 kJ/mol)

C=CCCC(N)(O)[N+](=O)[O-] + N -> C=CN + CCC(N)(O)[N+](=O)[O-]; broken C-C in C=CCCC(N)(O)[N+](=O)[O-] 419, N-H in N 449; formed C-N in C=CN 427, C-H in CCC(N)(O)[N+](=O)[O-] 426; ΔH 868 - 853 = 15 kJ/mol

CC#CC(N)(O)CS(C)(=O)=O + C -> CS(C)(=O)=O + CC#CC(C)(N)O; broken S-C in CC#CC(N)(O)CS(C)(=O)=O 314, C-H in C 438; formed S-C in CS(C)(=O)=O 302, C-H in CC#CC(C)(N)O 435; ΔH 752 - 737 = 15 kJ/mol

CC#CCC(N)(O)C1CCC1 + ClCl -> NC(O)(CC#CCCl)C1CCC1 + Cl; broken C-H in CC#CCC(N)(O)C1CCC1 381, Cl-Cl in ClCl 242; formed C-Cl in NC(O)(CC#CCCl)C1CCC1 292, H-Cl in Cl 431; ΔH 623 - 723 = -100 kJ/mol